# Tautomers, computed (isolated molecules, 298.15 K, machine-learned potential, ±1.9 kJ/mol)

{"tautomer_a": "CP(C)c1cc(C(=N)O)no1", "tautomer_b": "CP(C)c1cc(C(N)=O)no1", "delta_h_a_to_b_kj_per_mol": -56, "delta_g_a_to_b_kj_per_mol": -58, "b_at_equilibrium": ">99"}
{"tautomer_a": "CP(C)c1cc(=S)[nH]o1", "tautomer_b": "CP(C)c1cc(S)no1", "delta_h_a_to_b_kj_per_mol": -41, "delta_g_a_to_b_kj_per_mol": -42, "b_at_equilibrium": ">99"}
{"tautomer_a": "CS(=O)(=O)c1cc(C(=N)O)no1", "tautomer_b": "CS(=O)(=O)c1cc(C(N)=O)no1", "delta_h_a_to_b_kj_per_mol": -56, "delta_g_a_to_b_kj_per_mol": -58, "b_at_equilibrium": ">99"}
{"tautomer_a": "CS(=O)(=O)c1cc(C(=N)O)on1", "tautomer_b": "CS(=O)(=O)c1cc(C(N)=O)on1", "delta_h_a_to_b_kj_per_mol": -50, "delta_g_a_to_b_kj_per_mol": -52, "b_at_equilibrium": ">99"}
{"tautomer_a": "CS(=O)(=O)c1cc(=N)[nH]o1", "tautomer_b": "CS(=O)(=O)c1cc(N)no1", "delta_h_a_to_b_kj_per_mol": -88, "delta_g_a_to_b_kj_per_mol": -88, "b_at_equilibrium": ">99"}
{"tautomer_a": "CS(=O)(=O)c1cc(=S)[nH]o1", "tautomer_b": "CS(=O)(=O)c1cc(S)no1", "delta_h_a_to_b_kj_per_mol": -42, "delta_g_a_to_b_kj_per_mol": -45, "b_at_equilibrium": ">99"}
{"tautomer_a": "C=C(O)c1cc(SC)on1", "tautomer_b": "CSc1cc(C(C)=O)no1", "delta_h_a_to_b_kj_per_mol": -41, "delta_g_a_to_b_kj_per_mol": -43, "b_at_equilibrium": ">99"}
{"tautomer_a": "CSc1cc(C(=N)O)no1", "tautomer_b": "CSc1cc(C(N)=O)no1", "delta_h_a_to_b_kj_per_mol": -57, "delta_g_a_to_b_kj_per_mol": -59, "b_at_equilibrium": ">99"}